**Tautomeric equilibria (computed, isolated molecules, 298.15 K, machine-learned potential, ±0.02 eV)**

{"tautomer_a": "C=C(O)CCC(C)C(C)C", "tautomer_b": "CC(=O)CCC(C)C(C)C", "delta_h_a_to_b_ev": -0.505, "delta_g_a_to_b_ev": -0.528, "b_at_equilibrium": ">99"}
{"tautomer_a": "CC(O)=CCC(C)C(C)C", "tautomer_b": "CC(=O)CCC(C)C(C)C", "delta_h_a_to_b_ev": -0.432, "delta_g_a_to_b_ev": -0.442, "b_at_equilibrium": ">99"}
{"tautomer_a": "CC(=O)CCC(C)C(=N)O", "tautomer_b": "CC(=O)CCC(C)C(N)=O", "delta_h_a_to_b_ev": -0.555, "delta_g_a_to_b_ev": -0.583, "b_at_equilibrium": ">99"}
{"tautomer_a": "CC(O)=CCC(C)=C(N)O", "tautomer_b": "CC(=O)CCC(C)C(N)=O", "delta_h_a_to_b_ev": -1.450, "delta_g_a_to_b_ev": -1.447, "b_at_equilibrium": ">99"}
{"tautomer_a": "CC(O)=CCC(C)C(=N)O", "tautomer_b": "CC(=O)CCC(C)C(N)=O", "delta_h_a_to_b_ev": -0.932, "delta_g_a_to_b_ev": -0.962, "b_at_equilibrium": ">99"}
{"tautomer_a": "C=C(O)CCC(C)=C(N)O", "tautomer_b": "CC(=O)CCC(C)C(N)=O", "delta_h_a_to_b_ev": -1.518, "delta_g_a_to_b_ev": -1.527, "b_at_equilibrium": ">99"}
{"tautomer_a": "C=C(O)CCC(C)C1CC1", "tautomer_b": "CC(=O)CCC(C)C1CC1", "delta_h_a_to_b_ev": -0.525, "delta_g_a_to_b_ev": -0.541, "b_at_equilibrium": ">99"}
{"tautomer_a": "CC(O)=CCC(C)C1CC1", "tautomer_b": "CC(=O)CCC(C)C1CC1", "delta_h_a_to_b_ev": -0.451, "delta_g_a_to_b_ev": -0.452, "b_at_equilibrium": ">99"}
{"tautomer_a": "C=C(O)CCC(C)CO", "tautomer_b": "CC(=O)CCC(C)CO", "delta_h_a_to_b_ev": -0.643, "delta_g_a_to_b_ev": -0.683, "b_at_equilibrium": ">99"}
{"tautomer_a": "CC(O)=CCC(C)CO", "tautomer_b": "CC(=O)CCC(C)CO", "delta_h_a_to_b_ev": -0.485, "delta_g_a_to_b_ev": -0.481, "b_at_equilibrium": ">99"}